**Calculated geometry of Nc1c[nH]c([C@H](Sc2cccnn2)S(N)(=O)=O)n1, C8H10N6O2S2 (gas phase, Å, at the energy minimum)**

28
C8H10N6O2S2
N -3.27 0.80 -2.77
C -2.10 0.31 -2.20
C -1.66 -0.99 -2.10
N -0.47 -0.91 -1.40
C -0.26 0.39 -1.10
C 0.92 0.84 -0.32
S 0.61 0.96 1.47
C 0.82 -0.72 1.94
C 0.75 -1.01 3.32
C 0.91 -2.32 3.68
C 1.13 -3.25 2.65
N 1.18 -2.93 1.38
N 1.02 -1.65 1.01
S 1.54 2.43 -0.93
N 0.31 3.47 -0.80
O 1.80 2.20 -2.31
O 2.56 2.86 -0.03
N -1.23 1.16 -1.57
H -3.17 1.77 -3.01
H -3.57 0.27 -3.58
H -2.06 -1.92 -2.44
H 0.09 -1.66 -1.02
H 1.76 0.15 -0.46
H 0.58 -0.22 4.04
H 0.87 -2.63 4.71
H 1.26 -4.30 2.87
H 0.20 3.81 0.15
H -0.54 3.06 -1.19

Rotational constants (GHz): 0.488, 0.279, 0.204